**Computed conformers of CC(C)(C)CO/C=C\CF (gas phase, atoms numbered as in the SMILES, hydrogens last, from a machine-learned potential, ±0.4 kJ/mol)**

conformer	shape	relative energy (kJ/mol)
1	C1-C2-C5-O6 -61°; C2-C5-O6-C7 174°; C5-O6-C7-C8 164°; C7-C8-C9-F10 -123°	0.0
2	C1-C2-C5-O6 180°; C2-C5-O6-C7 178°; C5-O6-C7-C8 -172°; C7-C8-C9-F10 119°	0.1
3	C1-C2-C5-O6 -61°; C2-C5-O6-C7 178°; C5-O6-C7-C8 -177°; C7-C8-C9-F10 120°	0.2
4	C1-C2-C5-O6 -59°; C2-C5-O6-C7 -170°; C5-O6-C7-C8 0°; C7-C8-C9-F10 82°	9.7